Bond lengths and angles (calculated, gas phase, atoms numbered as in the SMILES, hydrogens last):

COC(=O)O/N=C/c1ccccn1:

{"bond": "C1-O2", "length_angstrom": 1.432}
{"bond": "O2-C3", "length_angstrom": 1.331}
{"bond": "C3=O4", "length_angstrom": 1.192}
{"bond": "C3-O5", "length_angstrom": 1.358}
{"bond": "O5-N6", "length_angstrom": 1.407}
{"bond": "N6=C7", "length_angstrom": 1.276}
{"bond": "C7-C8", "length_angstrom": 1.468}
{"bond": "C8:C9", "length_angstrom": 1.396}
{"bond": "C9:C10", "length_angstrom": 1.384}
{"bond": "C10:C11", "length_angstrom": 1.391}
{"bond": "C11:C12", "length_angstrom": 1.389}
{"bond": "C12:N13", "length_angstrom": 1.335}
{"bond": "N13:C8", "length_angstrom": 1.338}
{"bond": "C1-H14", "length_angstrom": 1.086}
{"bond": "C1-H15", "length_angstrom": 1.086}
{"bond": "C1-H16", "length_angstrom": 1.083}
{"bond": "C7-H17", "length_angstrom": 1.085}
{"bond": "C9-H18", "length_angstrom": 1.080}
{"bond": "C10-H19", "length_angstrom": 1.081}
{"bond": "C11-H20", "length_angstrom": 1.080}
{"bond": "C12-H21", "length_angstrom": 1.082}

{"angle": "C1-O2-C3", "value_degrees": 113.4}
{"angle": "O2-C3-O4", "value_degrees": 127.1}
{"angle": "O2-C3-O5", "value_degrees": 105.4}
{"angle": "O4-C3-O5", "value_degrees": 127.5}
{"angle": "C3-O5-N6", "value_degrees": 111.3}
{"angle": "O5-N6-C7", "value_degrees": 108.6}
{"angle": "N6-C7-C8", "value_degrees": 119.6}
{"angle": "C7-C8-C9", "value_degrees": 122.1}
{"angle": "C7-C8-N13", "value_degrees": 114.4}
{"angle": "C9-C8-N13", "value_degrees": 123.5}
{"angle": "C8-C9-C10", "value_degrees": 118.2}
{"angle": "C9-C10-C11", "value_degrees": 118.8}
{"angle": "C10-C11-C12", "value_degrees": 118.5}
{"angle": "C11-C12-N13", "value_degrees": 123.5}

COC(=O)O/N=C/c1ncncn1:

{"bond": "C1-O2", "length_angstrom": 1.433}
{"bond": "O2-C3", "length_angstrom": 1.328}
{"bond": "C3=O4", "length_angstrom": 1.190}
{"bond": "C3-O5", "length_angstrom": 1.365}
{"bond": "O5-N6", "length_angstrom": 1.400}
{"bond": "N6=C7", "length_angstrom": 1.276}
{"bond": "C7-C8", "length_angstrom": 1.471}
{"bond": "C8:N9", "length_angstrom": 1.335}
{"bond": "N9:C10", "length_angstrom": 1.332}
{"bond": "C10:N11", "length_angstrom": 1.329}
{"bond": "N11:C12", "length_angstrom": 1.335}
{"bond": "C12:N13", "length_angstrom": 1.327}
{"bond": "N13:C8", "length_angstrom": 1.334}
{"bond": "C1-H14", "length_angstrom": 1.083}
{"bond": "C1-H15", "length_angstrom": 1.086}
{"bond": "C1-H16", "length_angstrom": 1.086}
{"bond": "C7-H17", "length_angstrom": 1.084}
{"bond": "C10-H18", "length_angstrom": 1.082}
{"bond": "C12-H19", "length_angstrom": 1.082}

{"angle": "C1-O2-C3", "value_degrees": 113.4}
{"angle": "O2-C3-O4", "value_degrees": 127.5}
{"angle": "O2-C3-O5", "value_degrees": 105.1}
{"angle": "O4-C3-O5", "value_degrees": 127.3}
{"angle": "C3-O5-N6", "value_degrees": 111.3}
{"angle": "O5-N6-C7", "value_degrees": 108.2}
{"angle": "N6-C7-C8", "value_degrees": 119.6}
{"angle": "C7-C8-N9", "value_degrees": 114.8}
{"angle": "C7-C8-N13", "value_degrees": 119.8}
{"angle": "N9-C8-N13", "value_degrees": 125.5}
{"angle": "C8-N9-C10", "value_degrees": 114.4}
{"angle": "N9-C10-N11", "value_degrees": 125.9}
{"angle": "C10-N11-C12", "value_degrees": 113.9}
{"angle": "N11-C12-N13", "value_degrees": 126.2}